Calculated enthalpies of isomers of C7H14N2OS (gas phase, 298.15 K, machine-learned potential, ±0.2 kcal/mol)

isomer: enthalpy above the lowest of these (kcal/mol)
- CC[C@]1(/C=N\O)CNCSC1: 0.6
- CC[C@]1(/C=N/O)CNCSC1: 0.0